# Computed enthalpies of isomers (isolated molecules, 298.15 K)

## C10H16 (±0.2 kcal/mol)

isomer: ΔH relative to the lowest isomer listed (kcal/mol)
C=CC/C=C\[C@@H]1C[C@@H]1CC: 1.4
C=CC/C=C/[C@@H]1C[C@H]1CC: 0.7
C=CC/C=C/[C@@H]1C[C@@H]1CC: 0.3
C=CC/C=C\[C@@H]1C[C@H]1CC: 0.0

## C7H12OSi (±0.4 kcal/mol)

CC(=O)C[C@@H]1[C@H]2[C@@H]([SiH3])[C@@H]12: 29.0
C[Si](C)(C)[C@@H]1C=C1C=O: 11.9
C[Si](C)(C)C1=C[C@@H]1C=O: 0.0

## C7H12BNO3 (±0.5 kcal/mol)

CCC#C[C@@]1(N)OC[C@@H]1B(O)O: 50.0
C=C/C=C(\C(=O)B(O)O)N(C)C: 32.9
C[C@@]12C[C@@H]1C[C@@H](B(O)OC=O)N2: 19.6
CC(C)(CB(O)O)c1cnco1: 0.0